**Calculated vibrations (gas phase, harmonic)**

CO[C@@H]1C[C@@H](F)CO1, C5H9FO2

Vibrational wavenumbers, cm⁻¹: 40, 114, 154, 220, 269, 344, 402, 470, 573, 766, 799, 839, 868, 934, 966, 994, 1022, 1084, 1108, 1122, 1156, 1187, 1211, 1250, 1268, 1290, 1328, 1360, 1388, 1398, 1408, 1472, 1479, 1498, 1501, 1522, 3016, 3038, 3059, 3093, 3097, 3111, 3148, 3151, 3158
Zero-point energy: 3.886 eV
Entropy at 298.15 K (vibrations below 60 cm^-1 counted as 60): 365.4 J/(mol K)
Rotational constants (GHz): 5.175, 1.319, 1.196

CO[C@@H]1C[C@H](F)CO1, C5H9FO2

Vibrational wavenumbers, cm⁻¹: 49, 97, 136, 207, 266, 400, 410, 432, 556, 703, 800, 833, 884, 954, 979, 1015, 1024, 1087, 1114, 1125, 1160, 1187, 1210, 1241, 1267, 1298, 1338, 1358, 1381, 1402, 1419, 1470, 1480, 1498, 1513, 1521, 3014, 3051, 3059, 3088, 3091, 3105, 3134, 3154, 3158
Zero-point energy: 3.885 eV
Entropy at 298.15 K (vibrations below 60 cm^-1 counted as 60): 368.0 J/(mol K)
Rotational constants (GHz): 3.407, 1.604, 1.473

Cc1ncc(Br)nn1, C4H4BrN3

Vibrational wavenumbers, cm⁻¹: 79, 93, 214, 301, 308, 386, 393, 483, 635, 663, 778, 840, 956, 1003, 1050, 1065, 1074, 1164, 1292, 1320, 1402, 1449, 1484, 1490, 1541, 1586, 3060, 3130, 3174, 3190
Zero-point energy: 2.207 eV
Entropy at 298.15 K (vibrations below 60 cm^-1 counted as 60): 365.6 J/(mol K)
Rotational constants (GHz): 6.001, 0.683, 0.616

Cc1ccc(C/N=C/CN)cc1, C10H14N2

Vibrational wavenumbers, cm⁻¹: 14, 20, 43, 52, 128, 135, 188, 234, 276, 298, 335, 380, 406, 414, 480, 554, 650, 688, 724, 756, 811, 822, 853, 854, 908, 953, 964, 985, 986, 1004, 1029, 1042, 1065, 1071, 1130, 1163, 1192, 1201, 1231, 1235, 1248, 1323, 1338, 1361, 1384, 1394, 1397, 1418, 1444, 1476, 1495, 1495, 1504, 1555, 1626, 1666, 1679, 1731, 2987, 2991, 3033, 3039, 3060, 3067, 3104, 3127, 3165, 3168, 3182, 3193, 3501, 3572
Zero-point energy: 6.075 eV
Entropy at 298.15 K (vibrations below 60 cm^-1 counted as 60): 468.8 J/(mol K)
Rotational constants (GHz): 2.191, 0.394, 0.366

Fc1ccc(COC(=S)COC(F)(F)F)cc1, C10H8F4O2S

Vibrational wavenumbers, cm⁻¹: 12, 31, 33, 37, 56, 75, 131, 168, 225, 270, 271, 311, 343, 376, 421, 424, 446, 479, 488, 514, 562, 609, 620, 643, 646, 677, 715, 772, 781, 830, 849, 862, 866, 956, 978, 986, 1005, 1035, 1044, 1095, 1116, 1178, 1196, 1224, 1230, 1241, 1268, 1270, 1301, 1318, 1322, 1336, 1348, 1403, 1431, 1454, 1490, 1499, 1555, 1647, 1661, 3083, 3094, 3144, 3157, 3186, 3193, 3218, 3219
Zero-point energy: 4.676 eV
Entropy at 298.15 K (vibrations below 60 cm^-1 counted as 60): 527.9 J/(mol K)
Rotational constants (GHz): 0.585, 0.279, 0.223

C#Cc1nc(COCOc2nnon2)c(C)cc1CCO, C13H14N4O4

Vibrational wavenumbers, cm⁻¹: 15, 20, 38, 45, 56, 57, 90, 105, 124, 135, 152, 166, 194, 222, 243, 291, 300, 316, 323, 347, 368, 412, 425, 433, 452, 455, 514, 566, 610, 640, 642, 651, 658, 664, 714, 725, 740, 752, 763, 793, 830, 877, 923, 926, 955, 975, 998, 1020, 1027, 1050, 1062, 1068, 1083, 1089, 1111, 1178, 1191, 1204, 1217, 1229, 1250, 1262, 1292, 1310, 1328, 1334, 1361, 1391, 1403, 1417, 1420, 1431, 1450, 1478, 1484, 1489, 1492, 1506, 1514, 1517, 1520, 1598, 1631, 1644, 2166, 3030, 3033, 3039, 3054, 3072, 3093, 3107, 3108, 3114, 3134, 3153, 3170, 3460, 3830
Zero-point energy: 7.273 eV
Entropy at 298.15 K (vibrations below 60 cm^-1 counted as 60): 616.2 J/(mol K)
Rotational constants (GHz): 0.692, 0.136, 0.120